# Bonds broken and formed (calculated, isolated molecules, 298.15 K, bond dissociation enthalpies in kJ/mol, ±2 kJ/mol)

OCC(O)C(O)B(O)O + CCl (chloromethane) -> CC(O)CO + OB(O)C(O)Cl
Broken: C-C in OCC(O)C(O)B(O)O 313.9, C-Cl in CCl (chloromethane) 349.7
Formed: C-C in CC(O)CO 362.9, C-Cl in OB(O)C(O)Cl 304.2
ΔH = 663.6 - 667.1 = -3.5 kJ/mol